Molecules relaxed and distorted, computed positions (bohr). Atoms in the order of the SMILES, hydrogens last

O=C(O)CN[C@H](CF)C(=O)O

Relaxed:
atom	x (bohr)	y (bohr)	z (bohr)
O1	-1.965	-0.861	-4.339
C2	0.255	-0.394	-4.432
O3	1.711	-0.985	-6.436
C4	1.819	0.831	-2.389
N5	0.259	1.895	-0.412
C6	-0.900	0.072	1.253
C7	-2.875	1.361	2.872
F8	-1.686	3.124	4.414
C9	0.997	-1.294	2.933
O10	3.215	-0.824	3.054
O11	-0.112	-3.135	4.296
H12	0.616	-1.804	-7.643
H13	2.913	2.336	-3.265
H14	3.187	-0.584	-1.734
H15	1.311	3.102	0.631
H16	-1.888	-1.342	0.124
H17	-3.851	0.020	4.084
H18	-4.196	2.364	1.661
H19	1.192	-3.879	5.331

0.3256 hartree higher:
atom	x (bohr)	y (bohr)	z (bohr)
O1	-2.120	-0.828	-3.889
C2	0.256	-0.287	-4.339
O3	1.842	-1.025	-6.285
C4	2.144	0.842	-2.807
N5	-0.181	1.575	-0.338
C6	-0.770	-0.050	1.432
C7	-2.852	1.487	3.001
F8	-1.638	3.283	4.531
C9	0.997	-1.433	3.127
O10	3.288	-0.949	3.034
O11	-0.184	-3.196	4.352
H12	0.386	-1.522	-7.637
H13	2.608	2.263	-3.363
H14	3.293	-0.979	-1.784
H15	1.484	3.377	0.688
H16	-2.261	-0.914	-0.027
H17	-4.088	-0.056	3.853
H18	-4.301	2.746	1.611
H19	0.937	-4.035	5.461

C#CCCC(=O)OO

0.0423 hartree higher:
atom	x (bohr)	y (bohr)	z (bohr)
C1	-0.487	-4.162	-2.903
C2	-1.145	-2.090	-2.578
C3	-1.952	0.486	-2.027
C4	0.243	2.025	-0.580
C5	0.731	0.910	1.858
O6	-0.943	0.287	3.503
O7	3.127	0.981	2.548
O8	3.533	-0.117	4.767
H9	0.240	-5.994	-3.434
H10	-2.444	1.548	-3.817
H11	-3.570	0.398	-0.931
H12	1.762	2.043	-1.716
H13	-0.507	3.913	-0.232
H14	1.597	-0.445	5.508

Relaxed:
atom	x (bohr)	y (bohr)	z (bohr)
C1	-0.402	-4.160	-2.988
C2	-1.140	-2.046	-2.579
C3	-1.941	0.538	-2.027
C4	0.119	2.023	-0.646
C5	0.577	0.946	1.938
O6	-1.009	0.220	3.404
O7	3.056	0.919	2.490
O8	3.457	-0.019	5.007
H9	0.224	-6.030	-3.355
H10	-2.403	1.508	-3.782
H11	-3.639	0.498	-0.866
H12	1.877	2.035	-1.709
H13	-0.489	3.973	-0.377
H14	1.711	-0.406	5.490